Computed bond lengths and angles (isolated molecules, atoms numbered as in the SMILES, hydrogens last)

c1cnc2cnccc2c1

| bond | length (Å) |
| --- | --- |
| C1:C2 | 1.417 |
| C2:N3 | 1.313 |
| N3:C4 | 1.362 |
| C4:C5 | 1.419 |
| C5:N6 | 1.311 |
| N6:C7 | 1.362 |
| C7:C8 | 1.369 |
| C8:C9 | 1.413 |
| C9:C10 | 1.414 |
| C10:C1 | 1.367 |
| C9:C4 | 1.410 |

| angle | value (degrees) |
| --- | --- |
| C2-C1-C10 | 119.2 |
| C1-C2-N3 | 124.2 |
| C2-N3-C4 | 116.8 |
| N3-C4-C5 | 118.4 |
| N3-C4-C9 | 123.6 |
| C5-C4-C9 | 118.0 |
| C4-C5-N6 | 123.9 |
| C5-N6-C7 | 117.5 |
| N6-C7-C8 | 124.0 |
| C7-C8-C9 | 119.0 |
| C8-C9-C10 | 124.7 |
| C8-C9-C4 | 117.6 |
| C10-C9-C4 | 117.7 |
| C9-C10-C1 | 118.5 |

C#CCC[C@@H](O)CF

| bond | length (Å) |
| --- | --- |
| C1#C2 | 1.206 |
| C2-C3 | 1.462 |
| C3-C4 | 1.530 |
| C4-C5 | 1.514 |
| C5-O6 | 1.418 |
| C5-C7 | 1.508 |
| C7-F8 | 1.392 |

| angle | value (degrees) |
| --- | --- |
| C1-C2-C3 | 178.1 |
| C2-C3-C4 | 112.1 |
| C3-C4-C5 | 112.2 |
| C4-C5-O6 | 107.3 |
| C4-C5-C7 | 111.0 |
| O6-C5-C7 | 110.1 |
| C5-C7-F8 | 108.6 |

CC(=O)NC[C@@H](Br)c1ccccc1

| bond | length (Å) |
| --- | --- |
| C1-C2 | 1.507 |
| C2=O3 | 1.219 |
| C2-N4 | 1.363 |
| N4-C5 | 1.442 |
| C5-C6 | 1.524 |
| C6-Br7 | 1.971 |
| C6-C8 | 1.496 |
| C8:C9 | 1.393 |
| C9:C10 | 1.391 |
| C10:C11 | 1.389 |
| C11:C12 | 1.392 |
| C12:C13 | 1.388 |
| C13:C8 | 1.396 |

| angle | value (degrees) |
| --- | --- |
| C1-C2-O3 | 122.4 |
| C1-C2-N4 | 115.8 |
| O3-C2-N4 | 121.9 |
| C2-N4-C5 | 120.0 |
| N4-C5-C6 | 113.4 |
| C5-C6-Br7 | 108.7 |
| C5-C6-C8 | 112.9 |
| Br7-C6-C8 | 110.6 |
| C6-C8-C9 | 119.3 |
| C6-C8-C13 | 121.4 |
| C9-C8-C13 | 119.2 |
| C8-C9-C10 | 120.4 |
| C9-C10-C11 | 120.0 |
| C10-C11-C12 | 119.8 |

C#CCC(=O)NCF

| bond | length (Å) |
| --- | --- |
| C1#C2 | 1.205 |
| C2-C3 | 1.458 |
| C3-C4 | 1.526 |
| C4=O5 | 1.211 |
| C4-N6 | 1.365 |
| N6-C7 | 1.415 |
| C7-F8 | 1.387 |

| angle | value (degrees) |
| --- | --- |
| C1-C2-C3 | 178.0 |
| C2-C3-C4 | 116.0 |
| C3-C4-O5 | 120.2 |
| C3-C4-N6 | 116.1 |
| O5-C4-N6 | 123.7 |
| C4-N6-C7 | 121.3 |
| N6-C7-F8 | 110.9 |

c1nncc2cc(SC[C@@H]3CNCSC3)ncc12

| bond | length (Å) |
| --- | --- |
| C1:N2 | 1.307 |
| N2:N3 | 1.374 |
| N3:C4 | 1.305 |
| C4:C5 | 1.426 |
| C5:C6 | 1.399 |
| C6:C7 | 1.385 |
| C7-S8 | 1.758 |
| S8-C9 | 1.805 |
| C9-C10 | 1.525 |
| C10-C11 | 1.532 |
| C11-N12 | 1.457 |
| N12-C13 | 1.440 |
| C13-S14 | 1.825 |
| S14-C15 | 1.806 |
| C7:N16 | 1.354 |
| N16:C17 | 1.318 |
| C17:C18 | 1.407 |
| C18:C1 | 1.418 |
| C18:C5 | 1.400 |
| C15-C10 | 1.524 |

| angle | value (degrees) |
| --- | --- |
| N2-C1-C18 | 124.2 |
| C1-N2-N3 | 119.0 |
| N2-N3-C4 | 119.9 |
| N3-C4-C5 | 124.2 |
| C4-C5-C6 | 125.4 |
| C4-C5-C18 | 115.6 |
| C6-C5-C18 | 119.0 |
| C5-C6-C7 | 118.1 |
| C6-C7-S8 | 117.9 |
| C6-C7-N16 | 123.4 |
| S8-C7-N16 | 118.7 |
| C7-S8-C9 | 101.6 |
| S8-C9-C10 | 114.4 |
| C9-C10-C11 | 108.6 |